Computed conformers (isolated molecules, atoms numbered as in the SMILES, hydrogens last, machine-learned potential, ±0.1 kcal/mol)

C=C(/C=C/C(F)F)C1CC1

conformer  shape                                                 ΔE (kcal/mol)
1          C1-C2-C3-C4 -177°; C3-C4-C5-F6 122°; C1-C2-C8-C9 27°  0.00
2          C1-C2-C3-C4 -177°; C3-C4-C5-F6 6°; C1-C2-C8-C9 27°    0.73
3          C1-C2-C3-C4 38°; C3-C4-C5-F6 121°; C1-C2-C8-C9 22°    2.79
4          C1-C2-C3-C4 -32°; C3-C4-C5-F6 124°; C1-C2-C8-C9 26°   3.19
5          C1-C2-C3-C4 34°; C3-C4-C5-F6 4°; C1-C2-C8-C9 -97°     3.92

C=C(/C=C/C(F)F)CC(=O)O

conformer  shape                                                                                           ΔE (kcal/mol)
1          C1-C2-C3-C4 -180°; C3-C4-C5-F6 124°; C1-C2-C8-C9 113°; C2-C8-C9-O10 121°; C8-C9-O11-H19 180°    0.00
2          C1-C2-C3-C4 179°; C3-C4-C5-F6 121°; C1-C2-C8-C9 -114°; C2-C8-C9-O10 -120°; C8-C9-O11-H19 -180°  0.40
3          C1-C2-C3-C4 180°; C3-C4-C5-F6 122°; C1-C2-C8-C9 2°; C2-C8-C9-O10 41°; C8-C9-O11-H19 -177°       1.11
4          C1-C2-C3-C4 41°; C3-C4-C5-F6 122°; C1-C2-C8-C9 116°; C2-C8-C9-O10 8°; C8-C9-O11-H19 -179°       2.09
5          C1-C2-C3-C4 -32°; C3-C4-C5-F6 126°; C1-C2-C8-C9 124°; C2-C8-C9-O10 86°; C8-C9-O11-H19 177°      2.66

C=C(/C=C/C(F)F)CF

conformer  shape                                                  ΔE (kcal/mol)
1          C1-C2-C3-C4 -180°; C3-C4-C5-F6 119°; C1-C2-C8-F9 119°  0.00
2          C1-C2-C3-C4 35°; C3-C4-C5-F6 121°; C1-C2-C8-F9 123°    2.09
3          C1-C2-C3-C4 35°; C3-C4-C5-F6 -124°; C1-C2-C8-F9 121°   2.96